Tautomeric equilibria, calculated (gas phase, 298.15 K, ±1.7 kJ/mol)

| tautomer A | tautomer B | ΔH (A to B) (kJ/mol) | ΔG (A to B) (kJ/mol) | B at equilibrium (%) |
| --- | --- | --- | --- | --- |
| CC#CC=CC=CO | CC#CC=CCC=O | -11.8 | -14.1 | >99 |
| CC#CCC(=O)N=[N+]=[N-] | CC#CC=C(O)N=[N+]=[N-] | 47.3 | 48.3 | <1 |
| CCCSC(=O)CF | CCCSC(O)=CF | 83.7 | 83.8 | <1 |
| O=C(O)Nc1nnno1 | OC(O)=Nc1nnno1 | 27.2 | 29.4 | <1 |
| O=C(O)Nc1nnno1 | O=C(O)N=c1nn[nH]o1 | 141.8 | 140.0 | <1 |
| O=C(O)Nc1nnno1 | O=C(O)N=c1[nH]nno1 | 25.6 | 26.6 | <1 |
| C#CCC(=O)c1cccc(Br)c1 | C#CC=C(O)c1cccc(Br)c1 | 9.5 | 9.9 | 2 |
| CC(C)C1CCC(c2ccc(N)cc2)C1=O | CC(C)C1CCC(c2ccc(N)cc2)=C1O | 27.2 | 24.9 | <1 |
| CC(C)C1CCC(c2ccc(N)cc2)C1=O | CC(C)C1=C(O)C(c2ccc(N)cc2)CC1 | 35.5 | 31.8 | <1 |